Calculated conformers (gas phase, atoms numbered as in the SMILES, hydrogens last, machine-learned potential, ±0.1 kcal/mol):

C#CN(Cn1cc(NN)cn1)C[Si](C)(C)C:

{"conformer": "1", "shape": "C2-N3-C4-N5 78°; N3-C4-N5-C6 -71°; C6-C7-N8-N9 24°; C7-N8-N9-H22 32°; C2-N3-C12-Si13 146°", "delta_e_kcal_per_mol": 0.00}
{"conformer": "2", "shape": "C2-N3-C4-N5 -156°; N3-C4-N5-C6 61°; C6-C7-N8-N9 -26°; C7-N8-N9-H22 86°; C2-N3-C12-Si13 75°", "delta_e_kcal_per_mol": 0.16}
{"conformer": "3", "shape": "C2-N3-C4-N5 79°; N3-C4-N5-C6 -71°; C6-C7-N8-N9 -149°; C7-N8-N9-H22 30°; C2-N3-C12-Si13 146°", "delta_e_kcal_per_mol": 0.82}
{"conformer": "4", "shape": "C2-N3-C4-N5 -149°; N3-C4-N5-C6 73°; C6-C7-N8-N9 -148°; C7-N8-N9-H22 30°; C2-N3-C12-Si13 83°", "delta_e_kcal_per_mol": 1.00}
{"conformer": "5", "shape": "C2-N3-C4-N5 -156°; N3-C4-N5-C6 59°; C6-C7-N8-N9 155°; C7-N8-N9-H22 154°; C2-N3-C12-Si13 70°", "delta_e_kcal_per_mol": 1.88}

C#CN(N)[C@@]1(OC)CC[C@@H]2CC[C@H](C#N)[C@@H](/C(C)=N/O)[C@]2(C)CN1:

{"conformer": "1", "shape": "C2-N3-N4-H26 33°; C2-N3-C5-O6 170°; N3-C5-O6-C7 -62°; C13-C16-C17-C18 -139°; C17-N19-O20-H45 177°", "delta_e_kcal_per_mol": 0.00}
{"conformer": "2", "shape": "C2-N3-N4-H26 -146°; C2-N3-C5-O6 48°; N3-C5-O6-C7 63°; C13-C16-C17-C18 -137°; C17-N19-O20-H45 177°", "delta_e_kcal_per_mol": 1.28}
{"conformer": "3", "shape": "C2-N3-N4-H26 31°; C2-N3-C5-O6 173°; N3-C5-O6-C7 -63°; C13-C16-C17-C18 41°; C17-N19-O20-H45 -177°", "delta_e_kcal_per_mol": 1.67}
{"conformer": "4", "shape": "C2-N3-N4-H26 45°; C2-N3-C5-O6 52°; N3-C5-O6-C7 66°; C13-C16-C17-C18 50°; C17-N19-O20-H45 -177°", "delta_e_kcal_per_mol": 2.24}
{"conformer": "5", "shape": "C2-N3-N4-H26 79°; C2-N3-C5-O6 60°; N3-C5-O6-C7 53°; C13-C16-C17-C18 42°; C17-N19-O20-H45 -177°", "delta_e_kcal_per_mol": 4.79}

C#CN(N)[C@@H]1SCO[C@H](C(=O)OC)[C@@H]1F:

{"conformer": "1", "shape": "C2-N3-N4-H17 -41°; C2-N3-C5-S6 56°; O8-C9-C10-O11 178°; C9-C10-O12-C13 -179°; N3 on C5 equatorial; C10 on C9 equatorial; F15 on C14 axial", "delta_e_kcal_per_mol": 0.00}
{"conformer": "2", "shape": "C2-N3-N4-H17 -42°; C2-N3-C5-S6 56°; O8-C9-C10-O11 -1°; C9-C10-O12-C13 180°; N3 on C5 equatorial; C10 on C9 equatorial; F15 on C14 axial", "delta_e_kcal_per_mol": 0.47}
{"conformer": "3", "shape": "C2-N3-N4-H17 143°; C2-N3-C5-S6 -168°; O8-C9-C10-O11 0°; C9-C10-O12-C13 179°; N3 on C5 equatorial; C10 on C9 equatorial; F15 on C14 axial", "delta_e_kcal_per_mol": 0.55}
{"conformer": "4", "shape": "C2-N3-N4-H17 -41°; C2-N3-C5-S6 63°; O8-C9-C10-O11 -12°; C9-C10-O12-C13 177°", "delta_e_kcal_per_mol": 1.29}
{"conformer": "5", "shape": "C2-N3-N4-H17 33°; C2-N3-C5-S6 55°; O8-C9-C10-O11 -13°; C9-C10-O12-C13 177°", "delta_e_kcal_per_mol": 1.39}

C#CN(N)c1[nH]c(N)c(OC)c1C=O:

{"conformer": "1", "shape": "C2-N3-N4-H16 -99°; C2-N3-C5-N6 8°; N6-C7-N8-H19 -154°; C7-C9-O10-C11 -98°; C9-C12-C13-O14 -173°; hydrogen bond N4-H···O14 1.93 Å", "delta_e_kcal_per_mol": 0.00}
{"conformer": "2", "shape": "C2-N3-N4-H16 40°; C2-N3-C5-N6 -151°; N6-C7-N8-H19 143°; C7-C9-O10-C11 118°; C9-C12-C13-O14 10°", "delta_e_kcal_per_mol": 2.37}
{"conformer": "3", "shape": "C2-N3-N4-H16 -77°; C2-N3-C5-N6 -146°; N6-C7-N8-H19 -155°; C7-C9-O10-C11 -115°; C9-C12-C13-O14 -1°", "delta_e_kcal_per_mol": 2.58}
{"conformer": "4", "shape": "C2-N3-N4-H16 52°; C2-N3-C5-N6 101°; N6-C7-N8-H19 154°; C7-C9-O10-C11 106°; C9-C12-C13-O14 178°; hydrogen bond N4-H···O14 2.17 Å", "delta_e_kcal_per_mol": 2.83}
{"conformer": "5", "shape": "C2-N3-N4-H16 -48°; C2-N3-C5-N6 -3°; N6-C7-N8-H19 -87°; C7-C9-O10-C11 99°; C9-C12-C13-O14 177°; hydrogen bond N4-H···O14 1.88 Å", "delta_e_kcal_per_mol": 3.17}

C#CN(N)c1cnnc2ccccc12:

{"conformer": "1", "shape": "C2-N3-N4-H16 -42°; C2-N3-C5-C6 137°", "delta_e_kcal_per_mol": 0.00}
{"conformer": "2", "shape": "C2-N3-N4-H16 -67°; C2-N3-C5-C6 -12°", "delta_e_kcal_per_mol": 0.46}
{"conformer": "3", "shape": "C2-N3-N4-H16 149°; C2-N3-C5-C6 138°", "delta_e_kcal_per_mol": 1.93}
{"conformer": "4", "shape": "C2-N3-N4-H16 148°; C2-N3-C5-C6 24°", "delta_e_kcal_per_mol": 3.04}

C#CN(N)c1n[nH]c2c(F)nc(C(=O)S(C)(=O)=O)nc12:

{"conformer": "1", "shape": "C2-N3-N4-H22 113°; C2-N3-C5-N6 -166°; N11-C12-C13-O14 6°; C12-C13-S15-C16 177°", "delta_e_kcal_per_mol": 0.00}
{"conformer": "2", "shape": "C2-N3-N4-H22 -118°; C2-N3-C5-N6 172°; N11-C12-C13-O14 174°; C12-C13-S15-C16 -176°", "delta_e_kcal_per_mol": 1.68}
{"conformer": "3", "shape": "C2-N3-N4-H22 105°; C2-N3-C5-N6 -153°; N11-C12-C13-O14 -11°; C12-C13-S15-C16 64°", "delta_e_kcal_per_mol": 2.18}
{"conformer": "4", "shape": "C2-N3-N4-H22 -168°; C2-N3-C5-N6 8°; N11-C12-C13-O14 -5°; C12-C13-S15-C16 -179°; hydrogen bond N4-H···N19 2.20 Å", "delta_e_kcal_per_mol": 2.39}